Computed conformers (gas phase, atoms numbered as in the SMILES, hydrogens last, ±0.004 eV)

NC(=O)C/C=C/c1cccc(C=O)c1:

conformer: shape | relative energy (eV)
1: H15-N1-C2-O3 -2°; N1-C2-C4-C5 31°; C2-C4-C5-C6 -112°; C5-C6-C7-C8 11°; C10-C11-C12-O13 -180° | 0.000
2: H15-N1-C2-O3 -178°; N1-C2-C4-C5 30°; C2-C4-C5-C6 -111°; C5-C6-C7-C8 -13°; C10-C11-C12-O13 0° | 0.011
3: H15-N1-C2-O3 173°; N1-C2-C4-C5 135°; C2-C4-C5-C6 -129°; C5-C6-C7-C8 -9°; C10-C11-C12-O13 -179° | 0.018
4: H15-N1-C2-O3 -3°; N1-C2-C4-C5 -139°; C2-C4-C5-C6 129°; C5-C6-C7-C8 -167°; C10-C11-C12-O13 1° | 0.027
5: H15-N1-C2-O3 173°; N1-C2-C4-C5 141°; C2-C4-C5-C6 -130°; C5-C6-C7-C8 -16°; C10-C11-C12-O13 0° | 0.031

O=C(CO)Nc1cccc(-c2ccccc2)c1:

1: O1-C2-C3-O4 177°; C2-C3-O4-H20 175°; O1-C2-N5-C6 0°; C2-N5-C6-C7 -177°; C9-C10-C11-C12 -36°; hydrogen bond N5-H···O4 2.03 Å | 0.000
2: O1-C2-C3-O4 2°; C2-C3-O4-H20 -1°; O1-C2-N5-C6 2°; C2-N5-C6-C7 177°; C9-C10-C11-C12 -143°; hydrogen bond O4-H···O1 1.99 Å | 0.000
3: O1-C2-C3-O4 -174°; C2-C3-O4-H20 96°; O1-C2-N5-C6 -1°; C2-N5-C6-C7 -172°; C9-C10-C11-C12 -36°; hydrogen bond N5-H···O4 2.11 Å | 0.003
4: O1-C2-C3-O4 -3°; C2-C3-O4-H20 3°; O1-C2-N5-C6 0°; C2-N5-C6-C7 -4°; C9-C10-C11-C12 139°; hydrogen bond O4-H···O1 1.99 Å | 0.005
5: O1-C2-C3-O4 -170°; C2-C3-O4-H20 90°; O1-C2-N5-C6 1°; C2-N5-C6-C7 177°; C9-C10-C11-C12 36°; hydrogen bond N5-H···O4 2.12 Å | 0.006

C=CCC(=O)C(=O)c1ccc(Cl)cc1:

1: C1-C2-C3-C4 101°; C2-C3-C4-O5 110°; C3-C4-C6-O7 -42°; C4-C6-C8-C9 173° | 0.000
2: C1-C2-C3-C4 -108°; C2-C3-C4-O5 124°; C3-C4-C6-O7 -34°; C4-C6-C8-C9 -13° | 0.006
3: C1-C2-C3-C4 126°; C2-C3-C4-O5 7°; C3-C4-C6-O7 -34°; C4-C6-C8-C9 -10° | 0.015
4: C1-C2-C3-C4 -129°; C2-C3-C4-O5 -9°; C3-C4-C6-O7 36°; C4-C6-C8-C9 3° | 0.017
5: C1-C2-C3-C4 128°; C2-C3-C4-O5 1°; C3-C4-C6-O7 35°; C4-C6-C8-C9 -175° | 0.024

COC(=O)N(C(=O)O)P(C)C:

1: C1-O2-C3-O4 2°; O2-C3-N5-C6 -173°; C3-N5-C6-O7 175°; N5-C6-O8-H15 1°; C3-N5-P9-C10 -123°; hydrogen bond O8-H···O4 1.60 Å | 0.000
2: C1-O2-C3-O4 0°; O2-C3-N5-C6 -180°; C3-N5-C6-O7 -180°; N5-C6-O8-H15 -1°; C3-N5-P9-C10 -52°; hydrogen bond O8-H···O4 1.61 Å | 0.133
3: C1-O2-C3-O4 5°; O2-C3-N5-C6 -135°; C3-N5-C6-O7 -171°; N5-C6-O8-H15 179°; C3-N5-P9-C10 125° | 0.254
4: C1-O2-C3-O4 7°; O2-C3-N5-C6 59°; C3-N5-C6-O7 -177°; N5-C6-O8-H15 179°; C3-N5-P9-C10 134° | 0.257
5: C1-O2-C3-O4 7°; O2-C3-N5-C6 30°; C3-N5-C6-O7 -152°; N5-C6-O8-H15 -179°; C3-N5-P9-C10 -62° | 0.281